# Conformers, calculated (gas phase, atoms numbered as in the SMILES, hydrogens last, from a machine-learned potential, ±0.004 eV)

## CO[C@@H]1CNc2c[nH]nc2[C@@H]1[Si](C)(C)CP(C)C

| conformer | shape | ΔE (eV) |
| --- | --- | --- |
| 1 | C1-O2-C3-C4 -56°; C10-C11-Si12-C13 75°; C11-Si12-C15-P16 62°; Si12-C15-P16-C17 168° | 0.000 |
| 2 | C1-O2-C3-C4 -59°; C10-C11-Si12-C13 -43°; C11-Si12-C15-P16 -173°; Si12-C15-P16-C17 -172° | 0.027 |
| 3 | C1-O2-C3-C4 -59°; C10-C11-Si12-C13 77°; C11-Si12-C15-P16 -171°; Si12-C15-P16-C17 88° | 0.043 |
| 4 | C1-O2-C3-C4 -59°; C10-C11-Si12-C13 -166°; C11-Si12-C15-P16 149°; Si12-C15-P16-C17 69° | 0.045 |
| 5 | C1-O2-C3-C4 -82°; C10-C11-Si12-C13 43°; C11-Si12-C15-P16 -58°; Si12-C15-P16-C17 172° | 0.100 |

## CO[C@@H]1CO[C@@H](N(C)C)N[C@@H]1C(F)F

| conformer | shape | ΔE (eV) |
| --- | --- | --- |
| 1 | C1-O2-C3-C4 -75°; O5-C6-N7-C8 -73°; N10-C11-C12-F13 56°; O2 on C3 equatorial; N7 on C6 equatorial; C12 on C11 axial | 0.000 |
| 2 | C1-O2-C3-C4 -161°; O5-C6-N7-C8 -71°; N10-C11-C12-F13 152°; O2 on C3 equatorial; N7 on C6 equatorial; C12 on C11 axial | 0.028 |
| 3 | C1-O2-C3-C4 47°; O5-C6-N7-C8 178°; N10-C11-C12-F13 58°; O2 on C3 axial; N7 on C6 axial; C12 on C11 equatorial | 0.080 |
| 4 | C1-O2-C3-C4 -75°; O5-C6-N7-C8 63°; N10-C11-C12-F13 -60°; O2 on C3 equatorial; N7 on C6 equatorial; C12 on C11 axial | 0.142 |
| 5 | C1-O2-C3-C4 -81°; O5-C6-N7-C8 -175°; N10-C11-C12-F13 64° | 0.147 |